**Enthalpies of isomers (computed, isolated molecules, 298.15 K)**

**C14H20N4O3 (±0.3 kcal/mol)**

isomer                                                     relative enthalpy (kcal/mol)
O=C(N[C@@H]1CC[C@@H]2CCCC[C@H]2C1)c1n[nH]cc1[N+](=O)[O-]   4.7
O=C(N[C@@H]1CC[C@H]2CCCC[C@H]2C1)c1n[nH]cc1[N+](=O)[O-]    1.1
O=C(N[C@@H]1CC[C@@H]2CCCC[C@@H]2C1)c1n[nH]cc1[N+](=O)[O-]  0.9
O=C(N[C@@H]1CC[C@H]2CCCC[C@@H]2C1)c1n[nH]cc1[N+](=O)[O-]   0.0

**C12H15ClF3NO (±0.3 kcal/mol)**

isomer                                                     relative enthalpy (kcal/mol)
C#C[C@@H]1C[C@@]2(Cl)C[C@H](OC(F)(F)F)C[C@@H]2[C@@H](C)N1  3.2
C#C[C@@H]1C[C@]2(Cl)C[C@@H](OC(F)(F)F)C[C@@H]2[C@@H](C)N1  3.0
C#C[C@@H]1C[C@@]2(Cl)C[C@H](OC(F)(F)F)C[C@H]2[C@H](C)N1    0.4
C#C[C@@H]1C[C@@]2(Cl)C[C@@H](OC(F)(F)F)C[C@H]2[C@H](C)N1   0.0

**C13H16OS (±0.7 kcal/mol)**

isomer                          relative enthalpy (kcal/mol)
C=CO[C@@H](/C=C/C1CCC1)c1cccs1  53.3
C=C(CO/C=C/C1CCC1)c1cccs1       51.0
C=C[C@@H](OC)S/C=C\Cc1ccccc1    34.1
C=CO[C@@H](/C=C/Cc1ccccc1)SC    30.5
C=C[C@@H](CC)S/C=C/Oc1ccccc1    30.1
C=CO[C@@H](/C=C\SC)c1ccc(C)cc1  27.9
C=C(CO/C=C\c1ccc(C)cc1)SC       27.9
C=CO[C@@H](/C=C/c1ccc(C)cc1)SC  26.1
C=C[C@@H](Cc1ccccc1)S/C=C\CO    25.9
CSCC(=O)/C=C/CCc1ccccc1         7.0
CSC/C=C/C(=O)CCc1ccccc1         6.6
C=CCCC(=O)SCc1ccc(C)cc1         0.0

**C12H19N (±0.6 kcal/mol)**

isomer                      relative enthalpy (kcal/mol)
CCCCc1cccc(N(C)C)c1         17.1
CC(C)CNCCc1ccccc1           12.7
CC(C)(C)CNCc1ccccc1         11.4
CC(C)(C)[C@@H](CN)c1ccccc1  7.7
CC(C)c1cccc(CCCN)c1         6.7
CC(C)(C)CCc1cccc(N)c1       0.0

**C13H14FN3O4 (±0.3 kcal/mol)**

isomer                                relative enthalpy (kcal/mol)
C#Cc1c(NC)nc(OCC)c(C(=O)OC/C=N/O)c1F  0.1
C#Cc1c(NC)nc(OCC)c(C(=O)OC/C=N\O)c1F  0.0

**C8H8O2 (±0.2 kcal/mol)**

isomer                relative enthalpy (kcal/mol)
C#C/C=C\C(=O)CC(C)=O  1.9
C#C/C=C/C(=O)CC(C)=O  0.0

**C12H16BrNOS2 (±0.3 kcal/mol)**

isomer                               relative enthalpy (kcal/mol)
Br[C@@]1(CCC[C@H]2CSc3csnc32)CCCO1   0.2
Br[C@@]1(CCC[C@@H]2CSc3csnc32)CCCO1  0.0

**C6H11NOS (±0.19 kcal/mol)**

isomer                    relative enthalpy (kcal/mol)
NC[C@@H]1CC[C@H](S)C1=O   0.1
NC[C@@H]1CC[C@@H](S)C1=O  0.0